# Computed electron affinities of radicals (isolated molecules, 298.15 K, from a machine-learned potential, ±2 kJ/mol)

radical: anion | electron affinity (kJ/mol)
- C[N]c1cc([Si](C)(C)C)cnn1: C[N-]c1cc([Si](C)(C)C)cnn1 | 216.0
- [CH2]C(=O)OC(C=C)C1CCC1: C=CC(OC([CH2-])=O)C1CCC1 | 186.4
- CC1=C(C(Br)Br)[N]C(N(C)C)=N1: Cc1nc(N(C)C)[n-]c1C(Br)Br | 219.0